Electron affinities of radicals, calculated (isolated molecules, 298.15 K, machine-learned potential, ±1.9 kJ/mol)

| radical | anion | electron affinity (kJ/mol) |
| --- | --- | --- |
| [N-]=[N+]=NC=CC[NH] | [N-]=[N+]=NC=CC[NH-] | 112.6 |
| [CH2]C(=O)CCSSC | [CH2-]C(=O)CCSSC | 198.9 |
| CSSC[CH]C(C)=O | CSSC[CH-]C(C)=O | 209.7 |
| C=C(C)[N]C(=O)O | C=C(C)[N-]C(=O)O | 249.5 |
| CN(CS)C(=O)[CH]C=O | CN(CS)C(=O)[CH-]C=O | 277.3 |
| CN(C[S])C(=O)CC=O | CN(C[S-])C(=O)CC=O | 279.0 |
| C=C(C)NC([O])=O | C=C(C)NC(=O)[O-] | 350.0 |